Computed bonds broken and formed (gas phase, 298.15 K, bond dissociation enthalpies in kcal/mol, ±0.8 kcal/mol)

CC(=O)N(C)c1nocc1SC1CCCc2sc(C(C)(C)C)nc21 + hydrogen fluoride, F -> CC(=O)F + CNc1nocc1SC1CCCc2sc(C(C)(C)C)nc21; broken C-N in CC(=O)N(C)c1nocc1SC1CCCc2sc(C(C)(C)C)nc21 84.3, F-H in hydrogen fluoride, F 136.3; formed C-F in CC(=O)F 121.7, N-H in CNc1nocc1SC1CCCc2sc(C(C)(C)C)nc21 96.2; ΔH 220.6 - 217.9 = 2.7 kcal/mol